## Computed tautomeric equilibria (gas phase, 298.15 K, ±2 kJ/mol)

tautomer A	tautomer B	ΔH (A to B) (kJ/mol)	ΔG (A to B) (kJ/mol)
O=C1C(S)CCC1Cl	OC1=C(Cl)CCC1S	27.7	26.4
O=C1C(S)CCC1Cl	OC1C(=S)CCC1Cl	35.4	35.8
O=C1C(S)CCC1Cl	OC1C(S)=CCC1Cl	34.2	35.2
O=C1C(S)CCC1Cl	OC1=C(S)CCC1Cl	18.7	17.3
CCc1cnc(SC)cn1	CC=C1C=NC(SC)=CN1	92.6	89.9
CC(C)c1nc(F)cs1	CC(C)=C1NC(F)=CS1	99.4	94.0
O=CC1CC([N+](=O)[O-])C(=O)O1	O=CC1CC(=[N+]([O-])O)C(=O)O1	24.3	23.3
O=CC1CC([N+](=O)[O-])C(=O)O1	O=CC1CC([N+](=O)[O-])=C(O)O1	43.0	43.3
O=CC1CC([N+](=O)[O-])C(=O)O1	O=C1OC(=CO)CC1=[N+]([O-])O	42.0	43.5
O=CC1CC([N+](=O)[O-])C(=O)O1	O=C1OC(=CO)CC1[N+](=O)[O-]	25.6	24.6
O=CCCCCP(=O)(O)O	O=P(O)(O)CCCC=CO	37.1	34.5
COc1cc(OC)nc(OC(C)=O)c1	C=C(O)Oc1cc(OC)cc(OC)n1	93.8	98.2
N=C(Cc1ccccc1)CC(F)(F)F	NC(=CC(F)(F)F)Cc1ccccc1	4.5	5.2
N=C(Cc1ccccc1)CC(F)(F)F	NC(=Cc1ccccc1)CC(F)(F)F	-3.9	-2.9
CC(=O)OCN(C)C(=O)CCO	C=C(O)OCN(C)C(O)=CCO	206.2	208.6
CC(=O)OCN(C)C(=O)CCO	C=C(O)OCN(C)C(=O)CCO	116.1	117.5
CC(=O)OCN(C)C(=O)CCO	CC(=O)OCN(C)C(O)=CCO	91.1	92.9